# Proton affinities (computed, gas phase, 298.15 K, machine-learned potential, ±0.4 kcal/mol)

## CC(=O)OC=CN

ion formed	atom	proton affinity (kcal/mol)
CC(=O)OC=C[NH3+]	N	212.2
CC(=O)[OH+]C=CN	O	180.9

## CC(C)(C)C=CN

ion formed	atom	proton affinity (kcal/mol)
CC(C)(C)C=C[NH3+]	N	213.3